**Enthalpies of isomers of C12H12F2O2 (computed, isolated molecules, 298.15 K, ±0.3 kcal/mol)**

isomer,ΔH relative to the lowest isomer listed (kcal/mol)
C=C[C@@H](O/C=C\C(F)F)Oc1ccccc1,0.5
C=C[C@@H](O/C=C/C(F)F)Oc1ccccc1,0.0